Calculated isomers (gas phase, 298.15 K)

**C7H10O4 (±0.2 kcal/mol)**

isomer                         relative enthalpy (kcal/mol)
COC(=O)[C@@H]1C[C@@H](C)OC1=O  0.1
COC(=O)[C@@H]1C[C@H](C)OC1=O   0.0

**C18H36N2O2S (±0.3 kcal/mol)**

isomer                                                        relative enthalpy (kcal/mol)
CCO[C@@]1(CC)C[C@@H]2[C@H](N(CSC)C(C)C)[C@@H](CCO)C[C@H]2N1   13.9
CCO[C@@]1(CC)C[C@@H]2[C@@H](N(CSC)C(C)C)[C@@H](CCO)C[C@H]2N1  8.8
CCO[C@@]1(CC)C[C@@H]2[C@H](N(CSC)C(C)C)[C@@H](CCO)C[C@@H]2N1  1.5
CCO[C@@]1(CC)C[C@@H]2[C@@H](N(CSC)C(C)C)[C@H](CCO)C[C@@H]2N1  0.0

**C4H6N4 (±0.4 kcal/mol)**

isomer             relative enthalpy (kcal/mol)
NCc1ccnnn1         67.0
N#CCCCN=[N+]=[N-]  65.2
N#CC[C@@H]1CN=NN1  60.6
CNc1cncnn1         50.1
Cc1ncnnc1N         37.1
Nc1cnc(N)cn1       15.5
CNc1ncncn1         14.9
Nc1cnc(N)nc1       12.9
Nc1ccnc(N)n1       0.0

**C20H31NO3 (±0.3 kcal/mol)**

isomer                                                  relative enthalpy (kcal/mol)
CCO[C@@H](O[C@H]1CNC[C@@H](Cc2ccccc2)C1)[C@@H]1CCCCO1   4.5
CCO[C@@H](O[C@@H]1CNC[C@@H](Cc2ccccc2)C1)[C@H]1CCCCO1   3.7
CCO[C@@H](O[C@@H]1CNC[C@@H](Cc2ccccc2)C1)[C@@H]1CCCCO1  3.6
CCO[C@@H](O[C@H]1CNC[C@@H](Cc2ccccc2)C1)[C@H]1CCCCO1    0.0

**C11H25N7OS3Si (±0.3 kcal/mol)**

isomer                                                     relative enthalpy (kcal/mol)
CC[C@@](N)(NC)C(=O)[C@H](NN)S[C@@H](Sc1nnns1)[Si](C)(C)C   2.8
CC[C@@](N)(NC)C(=O)[C@@H](NN)S[C@@H](Sc1nnns1)[Si](C)(C)C  2.7
CC[C@@](N)(NC)C(=O)[C@H](NN)S[C@H](Sc1nnns1)[Si](C)(C)C    2.4
CC[C@@](N)(NC)C(=O)[C@@H](NN)S[C@H](Sc1nnns1)[Si](C)(C)C   0.0

**C7H14NOP (±0.2 kcal/mol)**

isomer                   relative enthalpy (kcal/mol)
C=C[C@@H](O)N/C=C\P(C)C  0.1
C=C[C@@H](O)N/C=C/P(C)C  0.0

**C14H17F (±0.2 kcal/mol)**

isomer                        relative enthalpy (kcal/mol)
CC(C)(C)/C=C\C=C/c1ccc(F)cc1  6.5
CC(C)(C)/C=C\C=C\c1ccc(F)cc1  3.9
CC(C)(C)/C=C/C=C\c1ccc(F)cc1  2.2
CC(C)(C)/C=C/C=C/c1ccc(F)cc1  0.0

**C5H8O5S (±0.5 kcal/mol)**

isomer                           relative enthalpy (kcal/mol)
CC(=O)O[C@@H]1O[C@H]1S(C)(=O)=O  35.2
CS(=O)(=O)C(=O)CC(=O)CO          26.4
COC(=O)COC(=O)OCS                0.0